**Geometry (computed, gas phase, Å, at the energy minimum)**

Oc1nsc(CC/C=C/[C@@H]2CSC[C@@H]3CCCC[C@@H]32)n1, C15H22N2OS2:

Rotational constants (GHz): 0.497, 0.136, 0.130

42
Oc1nsc(CC/C=C/[C@@H]2CSC[C@@H]3CCCC[C@@H]32)n1
H 1.2347 -2.6315 -1.1628
C -0.5208 -2.5034 -2.3417
O 4.5051 3.0210 1.8630
H -1.5248 0.2489 -1.8209
H 0.6103 0.7948 1.3516
H -3.0142 -2.8960 1.3812
H -0.3769 4.8088 0.0004
H -1.8326 -0.7159 1.1131
C 0.1560 -2.6479 -0.9812
H 5.2863 2.9072 1.3124
C -1.9664 -2.8729 1.0780
C 1.5015 4.1025 0.6927
C -0.6456 2.0764 0.3012
C -0.1765 -1.4882 -0.0288
H -1.6072 -2.5207 -2.2581
C 0.0731 0.9590 0.4195
C 3.5242 3.4537 1.0647
S -0.0247 -1.0042 -3.2180
H 0.0022 -4.8028 -1.0179
C -1.6385 -1.5357 0.4198
C -0.6983 3.1399 1.3541
C 0.0582 4.4050 0.9160
C 0.2433 -0.1225 -0.6096
C -1.6566 -4.0389 0.1463
H -1.8447 -4.9877 0.6508
H -1.3698 -2.9758 1.9898
N 3.7171 3.6480 -0.2172
H -0.0193 5.1701 1.6886
H -2.3311 -4.0054 -0.7131
C -0.2056 -3.9845 -0.3246
H -1.1889 2.2785 -0.6169
H -1.7319 3.4177 1.5678
H -0.2304 -3.3302 -2.9910
H -0.0969 1.1547 -2.3145
H 0.4336 -1.6406 0.8707
C -0.4410 0.1933 -1.9329
N 2.3115 3.6876 1.6340
H 1.3169 -0.1958 -0.8214
H -0.2519 2.7720 2.2778
H 0.4482 -4.1297 0.5405
S 2.2771 4.1740 -0.8302
H -2.3048 -1.3826 -0.4335

Oc1nsc(CC/C=C/[C@@H]2CSC[C@@H]3CCCC[C@H]32)n1, C15H22N2OS2:

Rotational constants (GHz): 0.373, 0.235, 0.199

42
Oc1nsc(CC/C=C/[C@@H]2CSC[C@@H]3CCCC[C@H]32)n1
S 2.9928 -1.3191 -0.3687
C 1.2929 1.9998 -1.5232
C -1.0338 1.8517 -2.4122
H -1.8063 2.3425 -3.0090
C -2.4964 0.7801 1.5129
C 2.1602 -2.4197 0.6367
N 1.2486 -3.0821 -0.0325
H 3.1770 -1.8594 2.4080
C -0.4933 -0.6892 1.7879
H 1.5053 1.2077 0.4819
C -2.8179 0.6301 -1.2149
S -3.4217 -0.1805 0.3002
H 0.3530 -3.0128 2.6160
C -1.5957 1.5286 -1.0243
C 1.0945 -2.2616 2.8866
H -1.9106 2.4694 -0.5575
H -0.0014 3.6736 -1.9106
H 0.5399 2.6716 0.3692
H -2.7956 0.3945 2.4872
H 0.5929 2.8915 -3.3672
H -0.2934 -0.0900 -0.5865
H -0.7981 0.9069 -2.9132
H -0.5173 1.4184 1.9536
H -0.1162 -3.8102 -1.7274
N 2.1234 -1.7270 -1.7092
C -0.9834 0.6479 1.3299
H 2.7351 -3.5620 2.3212
H -2.8069 1.8232 1.4635
H 2.1961 2.6090 -1.4615
C 2.3885 -2.5505 2.1056
H 1.3082 -2.3688 3.9510
H -2.5602 -0.1733 -1.9063
H 1.5698 1.0584 -2.0066
O 0.4205 -3.1729 -2.2090
C -0.5257 0.8856 -0.1384
C 0.2283 2.7010 -2.3569
C 0.7561 1.7185 -0.1275
H -3.6319 1.2044 -1.6565
C 1.2774 -2.6484 -1.3270
H 1.1081 -0.0446 2.9752
H -1.0219 -1.5466 1.3789
C 0.5592 -0.8960 2.5806

Oc1nsc(CC/C=C/[C@@H]2CSC[C@H]3CCCC[C@H]32)n1, C15H22N2OS2:

Rotational constants (GHz): 0.388, 0.241, 0.196

42
Oc1nsc(CC/C=C/[C@@H]2CSC[C@H]3CCCC[C@H]32)n1
H 2.6967 2.8547 -0.2409
C 1.2043 -1.3600 2.7624
H 0.5896 -0.8541 0.1758
C -0.2662 -0.6683 0.8361
H 0.5448 0.2895 3.9749
H 1.2978 -2.0350 3.6145
H -1.5882 0.7551 -1.3598
C 1.1340 1.0391 2.0333
H -1.0370 -2.0365 -2.4679
H 1.9665 0.8817 1.3405
H 0.8678 -1.2747 -4.3539
C -1.3800 1.2573 2.0856
C 1.3555 0.3442 -3.0761
H -0.9407 -1.4852 2.7322
C -1.5286 -0.9845 0.0049
N 2.8827 0.7684 -1.2221
S -2.9354 1.1269 1.1741
C -0.1111 -1.6108 2.0312
C -0.9612 -0.2479 -3.7760
H -1.5271 -0.7128 -4.5849
H 2.2725 0.2706 3.6940
H 0.6780 0.3199 -5.0780
C -1.1853 -0.9590 -2.4774
C 2.0568 1.7244 -1.5745
H -0.1512 1.4255 0.3660
H -1.2795 2.3122 2.3437
S 2.5829 -0.5015 -2.2346
H 1.1798 2.0793 2.3666
O 2.0338 2.8991 -0.9378
H -1.4711 0.7001 3.0181
C -0.1730 0.8054 1.2668
N 1.1819 1.5514 -2.6012
C -1.4555 -0.3218 -1.3370
C 0.5281 -0.2553 -4.1637
H -1.5392 -2.0686 -0.1557
H -3.6845 -0.8362 0.1201
H -2.9159 -1.2191 1.6575
C -2.8188 -0.6260 0.7476
C 1.3075 0.0914 3.2173
H 2.0351 -1.5814 2.0855
H -0.1562 -2.6442 1.6790
H -1.2905 0.7866 -3.6860

Oc1nscc1C(F)(F)C(F)(F)F, C5H2F5NOS:

Rotational constants (GHz): 1.264, 0.525, 0.477

15
Oc1nscc1C(F)(F)C(F)(F)F
C 0.5331 -0.3125 -0.1448
S 2.7645 -0.8524 0.8559
F -1.7556 1.2331 0.7555
F -1.8845 -0.8233 1.3950
C -0.8559 -0.4085 -0.6793
F -1.0218 0.3727 -1.7623
F -3.1477 -0.1079 -0.1988
C 1.3203 0.8723 -0.0323
O 0.8650 2.0672 -0.4290
C 1.2429 -1.3789 0.3336
N 2.5189 0.7323 0.4747
H 0.9252 -2.4070 0.3849
F -1.1234 -1.6843 -1.0402
H 1.5612 2.7100 -0.2544
C -1.9423 -0.0129 0.3417

Oc1nsnc1O[C@@H](CC(F)(F)F)SCC(F)F, C7H7F5N2O2S2:

Rotational constants (GHz): 0.378, 0.263, 0.180

25
Oc1nsnc1O[C@@H](CC(F)(F)F)SCC(F)F
C -1.4246 -0.1555 1.3681
F 3.9637 1.1972 -0.7390
F -0.9666 -0.5456 -3.9632
H 4.1458 -0.4983 0.2750
H 0.4082 -0.6940 -0.2712
F 2.7595 -0.5789 -1.1447
C -0.2649 0.4580 -1.9722
C 3.3675 0.1324 -0.1539
S 1.0173 1.5720 0.1892
H 0.7099 0.5229 -2.4493
H -0.8123 1.3789 -2.1666
O -1.3451 0.3263 0.1238
O -3.7352 0.5293 1.6020
H 1.9341 -0.2863 1.3830
S -1.0608 -1.1806 3.4860
H 2.8639 1.2010 1.6051
C -0.0561 0.2668 -0.4839
F -0.4407 -1.8628 -2.3373
C 2.3557 0.5774 0.8708
F -2.2867 -0.7572 -2.2794
C -1.0033 -0.6821 -2.6323
N -2.5850 -0.5881 3.3010
H -4.4348 0.4779 2.2616
C -2.6489 -0.0588 2.1142
N -0.4607 -0.7517 2.0133

Oc1onnc1/N=C/[C@@H]1CCCSCC1, C9H13N3O2S:

Rotational constants (GHz): 1.484, 0.207, 0.188

28
Oc1onnc1/N=C/[C@@H]1CCCSCC1
H -1.4324 0.2783 -0.9767
N -1.2665 -1.0215 1.1989
C -0.0452 -0.6744 1.0692
C 0.5255 -0.1556 -0.2153
C -3.0050 -1.8970 2.6520
O -4.0445 -1.9586 1.8371
C -0.0858 0.5578 -2.6110
O -3.1583 -2.2763 3.8914
H 1.3341 -0.8451 -0.4833
C 1.1867 1.2160 0.0407
C -1.7223 -1.4830 2.4179
H 0.6451 -0.7385 1.9143
H -0.7137 0.2368 -3.4409
C -0.5050 -0.1714 -1.3384
H 3.0095 2.2996 -0.2787
H 1.8622 2.5559 -2.4233
N -1.0579 -1.6243 3.6092
N -1.7974 -2.0692 4.5050
C 2.4061 1.6353 -2.2011
H 3.4036 1.7371 -2.6284
H -0.2236 1.6351 -2.5098
H -3.7371 -1.6443 0.9764
C 2.5083 1.4233 -0.6986
H 3.1556 0.5654 -0.5022
S 1.6240 0.3040 -3.1430
H 0.4797 2.0153 -0.1987
H -0.7398 -1.2107 -1.5720
H 1.3942 1.3100 1.1091